Conformers (calculated, gas phase, atoms numbered as in the SMILES, hydrogens last, ±0.1 kcal/mol):

CC(C)/C(=N/O)[C@@H]1C[C@H](NO)CS1

conformer: shape, ΔE (kcal/mol)
1: C1-C2-C4-N5 61°; C4-N5-O6-H21 -178°; C2-C4-C7-C8 63°; C8-C9-N10-O11 170°; C9-N10-O11-H27 126°, 0.00
2: C1-C2-C4-N5 -62°; C4-N5-O6-H21 -178°; C2-C4-C7-C8 61°; C8-C9-N10-O11 -174°; C9-N10-O11-H27 -124°, 0.17
3: C1-C2-C4-N5 62°; C4-N5-O6-H21 -179°; C2-C4-C7-C8 61°; C8-C9-N10-O11 -69°; C9-N10-O11-H27 125°, 0.24
4: C1-C2-C4-N5 62°; C4-N5-O6-H21 -179°; C2-C4-C7-C8 61°; C8-C9-N10-O11 58°; C9-N10-O11-H27 125°, 0.50
5: C1-C2-C4-N5 -11°; C4-N5-O6-H21 -177°; C2-C4-C7-C8 98°; C8-C9-N10-O11 -50°; C9-N10-O11-H27 -126°, 0.57

CC(C)/C(=N\O)[C@@H]1C[C@@H](NO)CS1

1: C1-C2-C4-N5 64°; C4-N5-O6-H21 180°; C2-C4-C7-C8 60°; C8-C9-N10-O11 177°; C9-N10-O11-H27 126°, 0.00
2: C1-C2-C4-N5 -157°; C4-N5-O6-H21 178°; C2-C4-C7-C8 -177°; C8-C9-N10-O11 49°; C9-N10-O11-H27 127°, 1.20
3: C1-C2-C4-N5 62°; C4-N5-O6-H21 180°; C2-C4-C7-C8 -177°; C8-C9-N10-O11 178°; C9-N10-O11-H27 125°, 1.36
4: C1-C2-C4-N5 63°; C4-N5-O6-H21 180°; C2-C4-C7-C8 -178°; C8-C9-N10-O11 -49°; C9-N10-O11-H27 -124°, 1.77
5: C1-C2-C4-N5 -65°; C4-N5-O6-H21 180°; C2-C4-C7-C8 -180°; C8-C9-N10-O11 174°; C9-N10-O11-H27 124°, 1.87